Reaction enthalpies from bond strengths, computed (isolated molecules, 298.15 K, bond dissociation enthalpies in kJ/mol, ±2 kJ/mol):

O=C(CO)NCO + chlorine, ClCl -> hydrogen chloride, Cl + O=C(NCO)C(O)Cl; broken H-C in O=C(CO)NCO 353.0, Cl-Cl in chlorine, ClCl 242.0; formed H-Cl in hydrogen chloride, Cl 431.1, C-Cl in O=C(NCO)C(O)Cl 296.7; ΔH 595.0 - 727.8 = -132.8 kJ/mol

CCOC(=S)CC=O + hydrogen sulfide, S -> methanethiol, CS + COC(=S)CC=O; broken C-C in CCOC(=S)CC=O 380.3, S-H in hydrogen sulfide, S 380.5; formed C-S in methanethiol, CS 311.1, C-H in COC(=S)CC=O 417.2; ΔH 760.8 - 728.3 = 32.5 kJ/mol

CC(=[N+]=[N-])c1ccco1 + chlorine, ClCl -> [N-]=[N+]=C(CCl)c1ccco1 + hydrogen chloride, Cl; broken C-H in CC(=[N+]=[N-])c1ccco1 312.9, Cl-Cl in chlorine, ClCl 242.0; formed C-Cl in [N-]=[N+]=C(CCl)c1ccco1 238.0, H-Cl in hydrogen chloride, Cl 431.1; ΔH 554.9 - 669.1 = -114.2 kJ/mol